Bond dissociation enthalpies of CN=C(N)CF (calculated, gas phase, 298.15 K, some bonds left out, ±1.8 kJ/mol):

bond: radicals formed; bond dissociation enthalpy (kJ/mol)
C-N: [CH3] (methyl radical) + [N]=C(N)CF; 334.1
C-N: CN=[C]CF + [NH2] (amino radical); 409.1
C-C: CN=[C]N + [CH2]F; 383.9
C-F: [CH2]C(N)=NC + [F] (fluorine atom); 438.4
C-H: [CH2]N=C(N)CF + [H] (hydrogen atom); 370.0
C-H: CN=C(N)[CH]F + [H] (hydrogen atom); 385.0